# Tautomers, calculated (gas phase, 298.15 K, from a machine-learned potential, ±0.018 eV)

tautomer A: tautomer B | ΔH (A to B) (eV) | ΔG (A to B) (eV)
- C=CC1=NC(C(=N)O)N=C1: C=Cc1c[nH]c(C(N)=O)n1 | -1.599 | -1.603
- C=Cc1cnc(C(=N)O)[nH]1: C=Cc1c[nH]c(C(N)=O)n1 | -0.539 | -0.556
- C=Cc1cnc(C(N)=O)[nH]1: C=Cc1c[nH]c(C(N)=O)n1 | -0.005 | 0.002
- CC=C1C=NC(C(N)=O)=N1: C=Cc1c[nH]c(C(N)=O)n1 | -0.753 | -0.736
- C=Cc1cnc(C=C)[nH]1: C=Cc1c[nH]c(C=C)n1 | 0.003 | 0.010
- C=CC1=NC(=CC)C=N1: C=Cc1c[nH]c(C=C)n1 | -0.351 | -0.353
- C=CC1=NC(=CC)N=C1: C=Cc1c[nH]c(C=C)n1 | -0.391 | -0.390
- CC=C1C=NC(CC)=N1: C=Cc1c[nH]c(CC)n1 | -0.365 | -0.355
- C=CC1=CNC(=CC)N1: C=Cc1c[nH]c(CC)n1 | -1.105 | -1.080
- C=Cc1cnc(CC)[nH]1: C=Cc1c[nH]c(CC)n1 | -0.006 | 0.002
- C=Cc1cnc(CO)[nH]1: C=Cc1c[nH]c(CO)n1 | -0.009 | 0.000
- CC=C1C=NC(CO)=N1: C=Cc1c[nH]c(CO)n1 | -0.351 | -0.344
- C=Cc1cnc(Cc2ccccc2)[nH]1: C=Cc1c[nH]c(Cc2ccccc2)n1 | -0.004 | 0.003
- CC=C1C=NC(Cc2ccccc2)=N1: C=Cc1c[nH]c(Cc2ccccc2)n1 | -0.427 | -0.413
- C=CC1=CNC(=Cc2ccccc2)N1: C=Cc1c[nH]c(Cc2ccccc2)n1 | -0.892 | -0.888
- CC=C1C=NC(Cl)=N1: C=Cc1c[nH]c(Cl)n1 | -0.352 | -0.340
- C=Cc1cnc(Cl)[nH]1: C=Cc1c[nH]c(Cl)n1 | -0.011 | -0.004
- C=Cc1cnc(F)[nH]1: C=Cc1c[nH]c(F)n1 | -0.012 | -0.005
- CC=C1C=NC(F)=N1: C=Cc1c[nH]c(F)n1 | -0.219 | -0.209
- C=Cc1cnc(N=C(C)O)[nH]1: C=Cc1c[nH]c(NC(C)=O)n1 | -0.182 | -0.210
- C=C(O)NC1=NC(=CC)C=N1: C=Cc1c[nH]c(NC(C)=O)n1 | -1.116 | -1.135
- C=Cc1c[nH]c(=NC(C)=O)[nH]1: C=Cc1c[nH]c(NC(C)=O)n1 | -0.221 | -0.227
- C=C(O)N=C1N=CC(CC)=N1: C=Cc1c[nH]c(NC(C)=O)n1 | -1.550 | -1.578
- CCC1=NC(=O)N=C1: C=Cc1c[nH]c(O)n1 | -0.404 | -0.377
- CC=C1C=NC(O)=N1: C=Cc1c[nH]c(O)n1 | -0.225 | -0.219
- CC=C1C=NC(=O)N1: C=Cc1c[nH]c(O)n1 | 0.186 | 0.221
- C=Cc1cnc(O)[nH]1: C=Cc1c[nH]c(O)n1 | -0.004 | 0.001
- C=Cc1c[nH]c(OC(=C)O)n1: C=Cc1c[nH]c(OC(C)=O)n1 | -0.967 | -0.991
- C=Cc1cnc(OC(=C)O)[nH]1: C=Cc1c[nH]c(OC(C)=O)n1 | -0.975 | -0.996
- C=C(O)OC1=NC(=CC)C=N1: C=Cc1c[nH]c(OC(C)=O)n1 | -1.224 | -1.244
- CC=C1C=NC(OC(C)=O)=N1: C=Cc1c[nH]c(OC(C)=O)n1 | -0.398 | -0.375
- CC=C1C=NC(OC)=N1: C=Cc1c[nH]c(OC)n1 | -0.200 | -0.197
- C=Cc1cnc(OC)[nH]1: C=Cc1c[nH]c(OC)n1 | -0.005 | 0.001
- CC=C1C=NC(S(C)(=O)=O)=N1: C=Cc1c[nH]c(S(C)(=O)=O)n1 | -0.618 | -0.602
- C=Cc1cnc(S(C)(=O)=O)[nH]1: C=Cc1c[nH]c(S(C)(=O)=O)n1 | -0.061 | -0.046